## Computed reaction energies (isolated molecules, 298.15 K, ±4 kJ/mol)

| reaction | type | ΔH (kJ/mol) | ΔG (kJ/mol) |
| --- | --- | --- | --- |
| C#Cc1c[nH]c2cc(OC(C)=O)ccc12 + ClCl = C#Cc1c(Cl)[nH]c2cc(OC(C)=O)ccc12 + Cl | chlorination of the aromatic ring | -113.8 | -112.4 |
| C#Cc1c[nH]c2cc(OC(C)=O)ccc12 + C = C#Cc1c[nH]c2cc(OC=O)ccc12 + CC | exchange of groups with methane | 42.3 | 41.2 |
| C#Cc1c[nH]c2cc(OC(C)=O)ccc12 + [H][H] = C=Cc1c[nH]c2cc(OC(C)=O)ccc12 | hydrogenation of the C#C bond to C=C | -167.2 | -130.7 |
| C#Cc1c[nH]c2cc(OC(C)=O)ccc12 + O = C#Cc1c[nH]c2cc(O)ccc12 + CC(=O)O | hydrolysis of the C(=O)-O bond | -7.3 | -13.2 |
| C#Cc1c[nH]c2cc(OC(C)=O)ccc12 + O[N+](=O)[O-] = C#Cc1c[nH]c2cc(OC(C)=O)cc([N+](=O)[O-])c12 + O | nitration of the aromatic ring with nitric acid | -106.1 | -99.5 |
| C#Cc1c[nH]c2cc(OC(C)=O)ccc12 + O[N+](=O)[O-] = C#Cc1c([N+](=O)[O-])[nH]c2cc(OC(C)=O)ccc12 + O | nitration of the aromatic ring with nitric acid | -114.4 | -108.1 |
| C#Cc1c[nH]c2cc(OC(C)=O)ccc12 + ClCl = C#Cc1c[nH]c2cc(OC(=O)CCl)ccc12 + Cl | chlorination of a saturated carbon | -95.7 | -91.6 |
| C#Cc1c[nH]c2cc(OC(C)=O)ccc12 + ClCl = C#Cc1c[nH]c2c(Cl)c(OC(C)=O)ccc12 + Cl | chlorination of the aromatic ring | -121.9 | -119.6 |